Bond lengths and angles of CC[C@]12C[C@H](C)[C@H]1[C@@H]([Si](C)(C)C)[C@H]2Cl (calculated, gas phase, atoms numbered as in the SMILES, hydrogens last):

bond: length (Å)
- C1-C2: 1.525
- C2-C3: 1.508
- C3-C4: 1.550
- C4-C5: 1.551
- C5-C6: 1.517
- C5-C7: 1.538
- C7-C8: 1.561
- C8-Si9: 1.890
- Si9-C10: 1.872
- Si9-C11: 1.870
- Si9-C12: 1.868
- C8-C13: 1.547
- C13-Cl14: 1.796
- C7-C3: 1.575
- C13-C3: 1.530

angle: value (degrees)
- C1-C2-C3: 112.1
- C2-C3-C4: 117.3
- C2-C3-C7: 124.8
- C2-C3-C13: 117.2
- C4-C3-C7: 88.0
- C4-C3-C13: 114.8
- C7-C3-C13: 88.8
- C3-C4-C5: 90.4
- C4-C5-C6: 113.0
- C4-C5-C7: 89.3
- C6-C5-C7: 112.6
- C5-C7-C8: 116.9
- C5-C7-C3: 90.0
- C8-C7-C3: 89.4